Computed isomers (isolated molecules, 298.15 K):

C10H17NO3S (±0.7 kcal/mol)

| isomer | enthalpy above the lowest of these (kcal/mol) |
| --- | --- |
| CC[C@@H]1C[C@@](/C=N/O)(S(C)(=O)=O)[C@@H]2C[C@H]12 | 89.4 |
| C#C[C@@H](NC)S(=O)(=O)[C@@H]1CCCCOC1 | 102.7 |
| CS[C@@H]1NC[C@@H](OCCC(C)=O)[C@H]1C=O | 54.9 |
| CC(=O)N[C@@H]1C[C@@H](OC(C)=O)CC[C@@H]1S | 3.3 |
| C=C[C@@H]1CNCS[C@@]1(OCC)C(=O)OC | 57.8 |
| C=C[C@@H]1CC[C@@H](S(C)(=O)=O)[C@H](C(N)=O)C1 | 28.7 |
| CO[C@@]1(C(C)=O)NS[C@@H]2CC[C@@]21CCO | 69.3 |
| C=C[C@@H]1CC[C@H](S(=O)(=O)CC)[C@H]1C(N)=O | 30.9 |
| CS[C@@H]1CC[C@H](C(=O)O)[C@H](NC(C)=O)C1 | 0.0 |
| C=C[C@@H]1CCC[C@H](S(C)(=O)=O)[C@H]1C(N)=O | 29.2 |
| CC(=O)N[C@@H]1CC[C@]2(S)OCCCO[C@H]12 | 35.7 |
| COC(=O)[C@@]1(S)CCCC[C@@H](/C=N/O)C1 | 65.6 |

C8H11NO2 (±0.2 kcal/mol)

| isomer | enthalpy above the lowest of these (kcal/mol) |
| --- | --- |
| C#C[C@@H]1CCC[C@@H](C(N)=O)O1 | 0.0 |
| C#C[C@@H]1CCC[C@H](C(N)=O)O1 | 0.1 |

C10H12FNO (±0.6 kcal/mol)

| isomer | enthalpy above the lowest of these (kcal/mol) |
| --- | --- |
| CC(=O)NCCc1cccc(F)c1 | 0.0 |
| CCc1cccc(C(=O)NCF)c1 | 0.2 |
| CC(=O)Nc1cccc(CCF)c1 | 0.7 |
| CCc1cccc(NC(=O)CF)c1 | 2.0 |
| CCCC(=O)Nc1cccc(F)c1 | 0.7 |
| CCCNC(=O)c1cccc(F)c1 | 1.8 |